## Conformers, computed (isolated molecules, atoms numbered as in the SMILES, hydrogens last, from a machine-learned potential, ±0.1 kcal/mol)

### O/C(=C/c1cccs1)Cc1ccc(F)cc1

conformer: shape, ΔE (kcal/mol)
- 1: H17-O1-C2-C3 -3°; C2-C3-C4-C5 -43°; O1-C2-C9-C10 -81°; C2-C9-C10-C11 49°, 0.00
- 2: H17-O1-C2-C3 -4°; C2-C3-C4-C5 -48°; O1-C2-C9-C10 -78°; C2-C9-C10-C11 -125°, 0.06
- 3: H17-O1-C2-C3 161°; C2-C3-C4-C5 -42°; O1-C2-C9-C10 47°; C2-C9-C10-C11 -110°, 0.26
- 4: H17-O1-C2-C3 -2°; C2-C3-C4-C5 57°; O1-C2-C9-C10 -74°; C2-C9-C10-C11 -86°, 0.40

### O/C(=C\c1ccncc1)CC1CC1

- 1: H14-O1-C2-C3 -169°; C2-C3-C4-C5 -2°; O1-C2-C10-C11 -48°; C2-C10-C11-C12 158°, 0.00
- 2: H14-O1-C2-C3 6°; C2-C3-C4-C5 -142°; O1-C2-C10-C11 176°; C2-C10-C11-C12 82°, 0.54
- 3: H14-O1-C2-C3 5°; C2-C3-C4-C5 40°; O1-C2-C10-C11 -63°; C2-C10-C11-C12 -150°, 0.59
- 4: H14-O1-C2-C3 -6°; C2-C3-C4-C5 -38°; O1-C2-C10-C11 72°; C2-C10-C11-C12 -154°, 0.95